Distorted molecules: computed positions (nm), relaxed positions (nm), forces (kJ/mol/nm, ±9) and work on the way back, half of force times distance (kJ/mol); atoms in the order of the SMILES, hydrogens last

CO[C@@H](Cl)CCC(C)C

atom,x (nm),y (nm),z (nm),x0 (nm),y0 (nm),z0 (nm),Fx (kJ/mol/nm),Fy (kJ/mol/nm),Fz (kJ/mol/nm),work (kJ/mol)
C1,-0.2041,-0.3031,-0.0886,-0.2032,-0.3021,-0.0851,1085,390,2711,5.4
O2,-0.0896,-0.2170,-0.0632,-0.0912,-0.2175,-0.0648,-755,-758,-971,1.6
C3,-0.0723,-0.1813,0.0658,-0.0705,-0.1830,0.0665,-324,-732,827,0.6
Cl4,-0.0156,-0.3243,0.1690,-0.0140,-0.3273,0.1637,28,-213,-68,0.5
C5,0.0310,-0.0769,0.0764,0.0339,-0.0746,0.0742,1437,1495,-859,4.7
C6,-0.0157,0.0573,0.0107,-0.0145,0.0546,0.0094,1030,-1302,-1032,3.0
C7,0.0825,0.1747,0.0305,0.0803,0.1725,0.0303,-1084,-816,-221,2.1
C8,0.2178,0.1462,-0.0306,0.2172,0.1471,-0.0316,-271,1845,-502,1.2
C9,0.0189,0.3000,-0.0264,0.0193,0.2998,-0.0273,1231,-3,866,-0.1
H10,-0.1923,-0.3991,-0.0383,-0.1882,-0.3982,-0.0358,231,31,87,0.6
H11,-0.2909,-0.2559,-0.0465,-0.2940,-0.2553,-0.0465,-581,274,-63,1.0
H12,-0.2116,-0.3207,-0.1895,-0.2122,-0.3166,-0.1923,-83,13,-2205,3.1
H13,-0.1645,-0.1570,0.1191,-0.1641,-0.1547,0.1154,-136,180,-287,0.7
H14,0.1236,-0.1119,0.0219,0.1239,-0.1122,0.0258,-885,183,781,1.4
H15,0.0543,-0.0573,0.1817,0.0576,-0.0575,0.1793,48,-205,-246,0.4
H16,-0.1126,0.0773,0.0502,-0.1125,0.0806,0.0507,-770,570,366,1.0
H17,-0.0299,0.0377,-0.0990,-0.0290,0.0384,-0.0977,123,233,800,0.7
H18,0.0917,0.1859,0.1357,0.0933,0.1865,0.1381,272,219,1086,1.6
H19,0.2664,0.0626,0.0113,0.2674,0.0616,0.0134,578,-866,485,1.2
H20,0.2033,0.1311,-0.1363,0.2074,0.1278,-0.1386,63,-289,-486,1.2
H21,0.2824,0.2364,-0.0235,0.2819,0.2340,-0.0192,-230,-589,170,1.1
H22,-0.0756,0.3220,0.0168,-0.0783,0.3204,0.0167,-844,27,352,1.1
H23,0.0091,0.2863,-0.1299,0.0059,0.2898,-0.1353,-279,58,-1494,4.6
H24,0.0837,0.3848,-0.0076,0.0837,0.3858,-0.0093,115,256,-100,0.2

Sum of the work: 38.9 kJ/mol. Energy above the relaxed shape: 38.5 kJ/mol

[N-]=[N+]=N/C=C\S

atom,x (nm),y (nm),z (nm),x0 (nm),y0 (nm),z0 (nm),Fx (kJ/mol/nm),Fy (kJ/mol/nm),Fz (kJ/mol/nm),work (kJ/mol)
N1,0.2113,-0.1520,0.1882,0.2121,-0.1493,0.1878,1012,-430,843,-0.3
N2,0.1351,-0.1116,0.1167,0.1331,-0.1113,0.1160,-1421,621,-1107,1.9
N3,0.0452,-0.0842,0.0351,0.0448,-0.0836,0.0341,263,-423,86,-0.2
C4,0.0125,0.0514,0.0194,0.0141,0.0537,0.0215,2957,456,3004,6.0
C5,-0.0761,0.0932,-0.0639,-0.0791,0.0946,-0.0651,-2276,556,-2147,5.1
S6,-0.1715,-0.0056,-0.1732,-0.1735,-0.0060,-0.1716,143,-272,123,0.0
H7,0.0675,0.1258,0.0845,0.0678,0.1239,0.0837,-650,-947,-763,1.1
H8,-0.1000,0.1978,-0.0714,-0.1007,0.2001,-0.0726,80,130,48,0.1
H9,-0.1200,-0.1245,-0.1347,-0.1186,-0.1219,-0.1337,-112,309,-85,0.3

Sum of the work: 14.0 kJ/mol. Energy above the relaxed shape: 13.9 kJ/mol